**Geometry (calculated, isolated molecules, Å, at the energy minimum)**

34
C9H17BO6S
C 1.9937 -0.8147 -0.3213
H -1.6895 1.2403 1.5155
O -0.3832 2.7671 -2.0131
H 1.3823 -2.5824 -1.4212
H -0.4102 4.0048 1.8160
H 0.2698 -4.9320 2.2742
S 1.6321 0.6887 -1.2643
B 0.8457 -2.8199 0.7233
O -0.6298 -0.2633 -0.1537
O 1.4527 -4.0257 0.8268
H -1.0070 2.7821 -3.9927
H -0.5290 4.3415 -3.2618
C 1.3186 -4.7685 2.0348
O 0.0640 1.7660 0.5436
C -0.8980 3.1227 2.2247
C -0.3455 -1.3782 -1.0149
C -1.0553 3.4078 -3.1055
H -0.2429 2.6793 2.9716
H -1.1678 -2.0763 -0.8738
H 1.9905 -0.5313 0.7306
C -0.8825 1.5750 -1.6828
O 0.1155 -2.3420 1.7745
H 1.7879 -4.2419 2.8637
H 1.8130 -5.7227 1.8824
H 3.0121 -1.0933 -0.5830
H -0.3537 -1.0489 -2.0518
H -0.2650 -1.4810 1.5692
H -1.8371 2.5752 0.3648
C -1.1926 2.1304 1.1293
C 1.0039 -1.9682 -0.6030
C -0.0401 0.9379 -0.5575
H -1.8238 3.4265 2.7108
O -1.8326 1.0572 -2.2050
H -2.0963 3.5880 -2.8503

Structure: CCO[C@]1(C(=O)OC)OC[C@H](B(O)OC)CS1

16
C4H9FO2
C -1.6070 1.6053 -0.5422
C 1.9678 -0.2002 -0.4800
H 2.5270 0.1996 -1.3193
H 2.1042 -1.2812 -0.4447
H -1.1637 2.3053 0.1632
C -0.2642 -0.1264 0.3173
H -1.1210 1.6975 -1.5098
C -0.3215 -1.5663 0.7588
O 0.6100 0.1398 -0.7170
O -1.5133 0.2686 -0.0513
H -1.1155 -1.6730 1.4915
H 2.3284 0.2479 0.4441
H -2.6686 1.8052 -0.6378
H -0.5324 -2.1968 -0.1007
H 0.6199 -1.8616 1.2127
F 0.1500 0.6362 1.4152

Structure: COC(C)(F)OC